## Electron affinities of radicals, calculated (isolated molecules, 298.15 K, ±0.02 eV)

radical	anion	electron affinity (eV)
CCC1CC(Br)CCC1[NH]	CCC1CC(Br)CCC1[NH-]	1.256
[NH]CC1CCN(C(N)=O)C(=O)C1	[NH-]CC1CCN(C(N)=O)C(=O)C1	1.435
C=C[C](N)C(=O)NCO	C=C[C-](N)C(=O)NCO	1.597
C=CC([NH])C(=O)NCO	C=CC([NH-])C(=O)NCO	1.819
NCC1[CH]C(=O)N(C(N)=O)CC1	NCC1[CH-]C(=O)N(C(N)=O)CC1	2.244
C=CC(N)C(=O)NC[O]	C=CC(N)C(=O)NC[O-]	2.522
[NH]C(=O)N1CCC(CN)CC1=O	[NH-]C(=O)N1CCC(CN)CC1=O	2.928
C=CC(N)C(=O)[N]CO	C=CC(N)C(=O)[N-]CO	3.314
[O]P(=O)(O)c1ncccc1O	O=P([O-])(O)c1ncccc1O	4.787